## Conformers (calculated, isolated molecules, atoms numbered as in the SMILES, hydrogens last, from a machine-learned potential, ±0.004 eV)

### C=C(/C=C/Cl)NC(C)=O

| conformer | shape | ΔE (eV) |
| --- | --- | --- |
| 1 | C1-C2-C3-C4 169°; C1-C2-N6-C7 -11°; C2-N6-C7-C8 -180° | 0.000 |
| 2 | C1-C2-C3-C4 43°; C1-C2-N6-C7 8°; C2-N6-C7-C8 176° | 0.050 |
| 3 | C1-C2-C3-C4 169°; C1-C2-N6-C7 -44°; C2-N6-C7-C8 -5° | 0.055 |
| 4 | C1-C2-C3-C4 -39°; C1-C2-N6-C7 155°; C2-N6-C7-C8 -175° | 0.083 |
| 5 | C1-C2-C3-C4 42°; C1-C2-N6-C7 37°; C2-N6-C7-C8 3° | 0.138 |

### C=C(/C=C\Cl)NC(C)=O

| conformer | shape | ΔE (eV) |
| --- | --- | --- |
| 1 | C1-C2-C3-C4 -179°; C1-C2-N6-C7 1°; C2-N6-C7-C8 178° | 0.000 |
| 2 | C1-C2-C3-C4 45°; C1-C2-N6-C7 10°; C2-N6-C7-C8 176° | 0.129 |
| 3 | C1-C2-C3-C4 35°; C1-C2-N6-C7 -151°; C2-N6-C7-C8 177° | 0.141 |
| 4 | C1-C2-C3-C4 -180°; C1-C2-N6-C7 1°; C2-N6-C7-C8 -1° | 0.205 |
| 5 | C1-C2-C3-C4 39°; C1-C2-N6-C7 39°; C2-N6-C7-C8 6° | 0.206 |

### C=C(/C=C/Cl)c1ccc(N)cc1

| conformer | shape | ΔE (eV) |
| --- | --- | --- |
| 1 | C1-C2-C3-C4 180°; C1-C2-C6-C7 91°; C8-C9-N10-H19 -156° | 0.000 |
| 2 | C1-C2-C3-C4 43°; C1-C2-C6-C7 -150°; C8-C9-N10-H19 -26° | 0.019 |
| 3 | C1-C2-C3-C4 39°; C1-C2-C6-C7 -92°; C8-C9-N10-H19 27° | 0.160 |

### C=C(/C=C/F)CC

| conformer | shape | ΔE (eV) |
| --- | --- | --- |
| 1 | C1-C2-C3-C4 -180°; C1-C2-C6-C7 0° | 0.000 |
| 2 | C1-C2-C3-C4 -177°; C1-C2-C6-C7 -103° | 0.015 |
| 3 | C1-C2-C3-C4 -44°; C1-C2-C6-C7 114° | 0.087 |
| 4 | C1-C2-C3-C4 44°; C1-C2-C6-C7 1° | 0.093 |
| 5 | C1-C2-C3-C4 41°; C1-C2-C6-C7 108° | 0.107 |

### C=C(/C=C\F)CC

| conformer | shape | ΔE (eV) |
| --- | --- | --- |
| 1 | C1-C2-C3-C4 -173°; C1-C2-C6-C7 -107° | 0.000 |
| 2 | C1-C2-C3-C4 180°; C1-C2-C6-C7 1° | 0.005 |
| 3 | C1-C2-C3-C4 -17°; C1-C2-C6-C7 113° | 0.062 |
| 4 | C1-C2-C3-C4 8°; C1-C2-C6-C7 1° | 0.068 |

### C=C(/C=C/F)CC#N

| conformer | shape | ΔE (eV) |
| --- | --- | --- |
| 1 | C1-C2-C3-C4 -180°; C1-C2-C6-C7 0° | 0.000 |
| 2 | C1-C2-C3-C4 179°; C1-C2-C6-C7 -115° | 0.026 |
| 3 | C1-C2-C3-C4 43°; C1-C2-C6-C7 0° | 0.089 |
| 4 | C1-C2-C3-C4 43°; C1-C2-C6-C7 123° | 0.112 |
| 5 | C1-C2-C3-C4 43°; C1-C2-C6-C7 -119° | 0.123 |